Computed positions (Å), a relaxed molecule. Atoms in the order of the SMILES, hydrogens last

N1: at (0.098, -0.617, -1.948)
C2: at (-0.797, -0.785, -0.806)
C3: at (-0.323, 0.054, 0.333)
C4: at (0.996, 0.148, 0.860)
C5: at (0.823, 1.031, 1.864)
F6: at (1.659, 1.538, 2.730)
O7: at (-0.425, 1.458, 1.977)
N8: at (-1.173, 0.821, 0.968)
H9: at (0.007, 0.316, -2.328)
H10: at (-0.154, -1.260, -2.685)
H11: at (-0.758, -1.832, -0.505)
H12: at (-1.843, -0.531, -0.995)
H13: at (1.892, -0.342, 0.535)

SMILES: NCc1cc(F)on1